Geometry, computed (gas phase, Å, at the energy minimum):

**CN(C)C(=O)c1nsc([C@@H](/C=N\O)OC(F)(F)F)n1, C8H9F3N4O3S**

Rotational constants (GHz): 0.458, 0.244, 0.187

28
CN(C)C(=O)c1nsc([C@@H](/C=N\O)OC(F)(F)F)n1 C8H9F3N4O3S
C 0.5249 -0.0960 -4.3346
N 0.2908 -0.4716 -2.9555
C -1.0928 -0.5454 -2.5359
C 1.3519 -0.6455 -2.1353
O 2.5171 -0.5891 -2.4878
C 1.0354 -0.8915 -0.6827
N 1.3470 -2.0347 -0.1163
S 0.9652 -1.9146 1.4775
C 0.3895 -0.3172 1.3019
C -0.1491 0.5323 2.4224
C 0.9092 1.4845 2.9012
N 1.8046 1.1972 3.7590
O 1.6720 -0.1269 4.1930
O -1.2276 1.3532 1.9654
C -2.4399 0.7727 1.9792
F -3.3090 1.6320 1.4903
F -2.8230 0.4341 3.2142
F -2.4844 -0.3453 1.2476
N 0.4921 0.1104 0.0706
H 0.0427 -0.8105 -5.0014
H 0.1153 0.8965 -4.5281
H 1.5940 -0.0911 -4.5150
H -1.6517 -1.1382 -3.2597
H -1.1792 -1.0214 -1.5651
H -1.5380 0.4490 -2.4767
H -0.4731 -0.0949 3.2520
H 0.9352 2.4812 2.4845
H 2.3808 -0.2090 4.8356

**CN(C)C(=O)n1cnnn1, C4H7N5O**

Rotational constants (GHz): 3.055, 1.005, 0.790

17
CN(C)C(=O)n1cnnn1 C4H7N5O
C -0.9512 -2.0623 0.6822
N -0.2718 -0.9224 0.0893
C 0.4973 -1.1962 -1.1164
C -0.3144 0.2361 0.7627
O -0.7458 0.4042 1.8824
N 0.1978 1.3911 0.0716
C 0.6020 2.5351 0.6588
N 0.8471 3.4270 -0.2633
N 0.5555 2.8141 -1.4505
N 0.1635 1.6062 -1.2675
H -0.2271 -2.7690 1.0883
H -1.5988 -1.7172 1.4794
H -1.5395 -2.5609 -0.0865
H 0.9076 -2.2000 -1.0207
H -0.1280 -1.1453 -2.0052
H 1.3144 -0.4945 -1.2265
H 0.6914 2.6542 1.7219

**CN(C)[C@@H](Br)Oc1ncc(S(C)(=O)=O)s1, C7H11BrN2O3S2**

Rotational constants (GHz): 0.955, 0.163, 0.155

26
CN(C)[C@@H](Br)Oc1ncc(S(C)(=O)=O)s1 C7H11BrN2O3S2
C 3.6461 -2.2916 -0.8368
N 2.7802 -1.7159 0.1777
C 2.6031 -2.5841 1.3321
C 1.6356 -1.1544 -0.3452
Br 0.3060 -2.5452 -1.1090
O 0.9387 -0.4757 0.6574
C 0.0466 0.4311 0.2364
N -0.0018 0.9415 -0.9537
C -1.0265 1.8501 -1.0115
C -1.7353 2.0127 0.1405
S -3.0798 3.0962 0.3792
C -4.4950 2.0703 0.1366
O -3.0387 4.0502 -0.6854
O -3.0667 3.5065 1.7499
S -1.1147 0.9892 1.3844
H 3.2307 -3.2220 -1.2379
H 3.7775 -1.5839 -1.6525
H 4.6162 -2.4951 -0.3903
H 1.9909 -2.0878 2.0774
H 2.1273 -3.5272 1.0453
H 3.5817 -2.7893 1.7584
H 1.8172 -0.5375 -1.2159
H -1.2178 2.3963 -1.9212
H -4.4928 1.7019 -0.8848
H -5.3582 2.7082 0.3144
H -4.4707 1.2555 0.8548

**CN(C)[C@@H](C#C[C@@]1(O)CCCO[C@@H]1CF)[C@@H](O)C(F)F, C13H20F3NO3**

Rotational constants (GHz): 0.511, 0.189, 0.167

40
CN(C)[C@@H](C#C[C@@]1(O)CCCO[C@@H]1CF)[C@@H](O)C(F)F C13H20F3NO3
C 3.2280 0.1416 1.4657
N 3.0949 -0.2425 0.0680
C 2.8992 0.9406 -0.7691
C 2.0391 -1.2443 -0.1074
C 0.6822 -0.7073 0.0460
C -0.4147 -0.2097 0.1246
C -1.8126 0.2261 0.1984
O -2.5673 -0.3777 -0.8500
C -2.3994 -0.1644 1.5624
C -3.8129 0.3789 1.7065
C -3.8038 1.8731 1.4580
O -3.2759 2.1711 0.1748
C -1.9388 1.7528 0.0220
C -1.5355 2.2528 -1.3498
F -0.1528 2.2379 -1.4743
C 2.2413 -1.9225 -1.4798
O 3.6101 -2.1474 -1.6883
C 1.5797 -3.2832 -1.5365
F 0.2444 -3.1853 -1.2911
F 1.7156 -3.8018 -2.7768
H 2.3311 0.6484 1.8436
H 4.0753 0.8166 1.5672
H 3.4143 -0.7426 2.0729
H 1.9944 1.4949 -0.5042
H 3.7649 1.5890 -0.6504
H 2.8319 0.6518 -1.8161
H 2.2127 -2.0029 0.6618
H -2.1795 -1.2388 -1.0265
H -2.3714 -1.2505 1.6497
H -1.7548 0.2452 2.3446
H -4.4690 -0.0991 0.9801
H -4.2004 0.1720 2.7048
H -3.2028 2.3830 2.2227
H -4.8069 2.2923 1.4702
H -1.2991 2.2283 0.7787
H -1.9585 1.6253 -2.1295
H -1.8760 3.2796 -1.4612
H 1.8063 -1.3047 -2.2722
H 4.0509 -1.4955 -1.1183
H 2.0157 -3.9810 -0.8216